Calculated enthalpies of homolysis of CN=C=N (gas phase, 298.15 K, machine-learned potential, ±0.4 kcal/mol)

bond	radicals formed	enthalpy of homolysis (kcal/mol)
C-N	methyl radical ([CH3]) + [N]=C=N	73.5
N-H	CN=C=[N] + hydrogen atom ([H])	88.6
C-H	[CH2]N=C=N + hydrogen atom ([H])	93.3